Calculated acidities of NCc1ccnc(B(O)O)c1 (isolated molecules, 298.15 K, ±0.5 kcal/mol):

| ion formed | atom | deprotonation enthalpy (kcal/mol) |
| --- | --- | --- |
| NCc1ccnc(B([O-])O)c1 | O | 359.4 |
| [NH-]Cc1ccnc(B(O)O)c1 | N | 382.1 |